# Isomers (computed, gas phase, 298.15 K)

## C9H8ClN (±0.02 eV)

isomer: enthalpy above the lowest of these (eV)
- N#Cc1ccc(CCCl)cc1: 0.302
- ClCc1c[nH]c2ccccc12: 0.000
- N#Cc1cccc(CCCl)c1: 0.308
- N#C[C@H](CCl)c1ccccc1: 0.466

## C14H28N4S (±0.013 eV)

- N[C@]1(NC[C@H]2CC[C@@H]3CNC[C@@H]3C2)CCSCNC1: 0.000
- N[C@]1(NC[C@H]2CC[C@H]3CNC[C@@H]3C2)CCSCNC1: 0.246
- N[C@]1(NC[C@@H]2CC[C@H]3CNC[C@H]3C2)CCSCNC1: 0.037
- N[C@]1(NC[C@H]2CC[C@H]3CNC[C@H]3C2)CCSCNC1: 0.097

## C6H9FO2 (±0.008 eV)

- CC(=O)C/C=C/OCF: 0.044
- CC(=O)C/C=C\OCF: 0.000